**Computed electron affinities of radicals (isolated molecules, 298.15 K, ±0.6 kcal/mol)**

radical: anion, electron affinity (kcal/mol)
CC(=O)[CH]Cc1cccc(C)c1: CC(=O)[CH-]Cc1cccc(C)c1, 44.4
CC(=O)[CH]Cc1cccc(C(C)C)c1: CC(=O)[CH-]Cc1cccc(C(C)C)c1, 45.3
CC(=O)[CH]Cc1cccc(C(C)(C)C)c1: CC(=O)[CH-]Cc1cccc(C(C)(C)C)c1, 45.3
[CH2]C(=O)CCc1cccc(C)c1: [CH2-]C(=O)CCc1cccc(C)c1, 47.1
[CH2]C(=O)CCc1cccc(C(C)C)c1: [CH2-]C(=O)CCc1cccc(C(C)C)c1, 48.3
[CH2]C(=O)CCc1cccc(C(C)(C)C)c1: [CH2-]C(=O)CCc1cccc(C(C)(C)C)c1, 48.7
CC(=O)[CH]Cc1cccc(Br)c1: CC(=O)[CH-]Cc1cccc(Br)c1, 49.0
CC(=O)[CH]Cc1cccc(C(F)(F)F)c1: CC(=O)[CH-]Cc1cccc(C(F)(F)F)c1, 50.6
[CH2]C(=O)c1cccc(CCC(C)=O)c1: [CH2-]C(=O)c1cccc(CCC(C)=O)c1, 50.7
[CH2]C(=O)CCc1cccc(Br)c1: [CH2-]C(=O)CCc1cccc(Br)c1, 50.8
CC(=O)[CH]Cc1cccc(C(C)=O)c1: CC(=O)[CH-]Cc1cccc(C(C)=O)c1, 51.2
[CH2]C(=O)CCc1cccc(C(F)(F)F)c1: [CH2-]C(=O)CCc1cccc(C(F)(F)F)c1, 52.1
[CH2]C(=O)CCc1cccc(C(C)=O)c1: [CH2-]C(=O)CCc1cccc(C(C)=O)c1, 53.8
CC(=O)[CH]Cc1cccc(C(N)=O)c1: CC(=O)[CH-]Cc1cccc(C(N)=O)c1, 54.3
[CH2]C(=O)CCc1cccc(C(N)=O)c1: [CH2-]C(=O)CCc1cccc(C(N)=O)c1, 56.7
CC(=O)CCc1cccc(C([NH])=O)c1: CC(=O)CCc1cccc(C([NH-])=O)c1, 73.3